**Computed proton affinities of CCCC=CC#N (isolated molecules, 298.15 K, ±0.019 eV)**

| ion formed | atom | proton affinity (eV) |
| --- | --- | --- |
| CCCC=CC#[NH+] | N | 8.445 |